Proton affinities (computed, isolated molecules, 298.15 K, ±0.5 kcal/mol)

**NCc1nccc(Cc2ccccc2)n1**

ion formed,atom,proton affinity (kcal/mol)
NCc1nccc(Cc2ccccc2)[nH+]1,N,234.3
NCc1nc(Cc2ccccc2)cc[nH+]1,N,232.8
[NH3+]Cc1nccc(Cc2ccccc2)n1,N,229.5

**NCc1nccc(O)n1**

ion formed,atom,proton affinity (kcal/mol)
NCc1nc(O)cc[nH+]1,N,229.7
[NH3+]Cc1nccc(O)n1,N,225.2
NCc1nccc(O)[nH+]1,N,221.9
NCc1nccc([OH2+])n1,O,168.2

**Nc1ccnc(Br)n1**

ion formed,atom,proton affinity (kcal/mol)
Nc1cc[nH+]c(Br)n1,N,223.1
Nc1ccnc(Br)[nH+]1,N,214.0
[NH3+]c1ccnc(Br)n1,N,193.3